Deprotonation enthalpies of COC(=O)OCCCO (calculated, gas phase, 298.15 K, ±2 kJ/mol)

ion formed: atom; deprotonation enthalpy (kJ/mol)
COC(=O)OCCC[O-]: O; 1561.0